Calculated forces (±0.9 kJ/mol/Å), one bond to hydrogen stretched or pressed. Atoms in the order of the SMILES, hydrogens last

molecule	bond	relaxed length (Å)	length (Å)	force on H, away from its neighbour (kJ/mol/Å)	energy above the relaxed shape (kJ/mol)
C=C(C)[C@H](O)C(=O)CCCO	C3–H16	1.092	1.311	-370.8	49.7